# Conformers (calculated, gas phase, atoms numbered as in the SMILES, hydrogens last, from a machine-learned potential, ±0.4 kJ/mol)

## CO[C@@H]1[C@@H](C)CC[C@@H]2O[C@@H](C)N[C@H]2N1C

conformer	shape	energy above the lowest (kJ/mol)
1	C1-O2-C3-C4 -166°	0.0
2	C1-O2-C3-C4 -71°	8.2
3	C1-O2-C3-C4 -127°	9.2
4	C1-O2-C3-C4 -126°	12.7

## CO[C@@H]1[C@@H](C)CC[C@@H]2O[C@H](C)N[C@H]2N1C

conformer	shape	energy above the lowest (kJ/mol)
1	C1-O2-C3-C4 -129°	0.0
2	C1-O2-C3-C4 -166°	0.7
3	C1-O2-C3-C4 -166°	7.5
4	C1-O2-C3-C4 -75°	8.8
5	C1-O2-C3-C4 -84°	9.0

## CO[C@@H]1[C@@H](C)CCCC[C@H]1OC(F)(F)F

conformer	shape	energy above the lowest (kJ/mol)
1	C1-O2-C3-C4 -122°; C9-C10-O11-C12 -103°; C10-O11-C12-F13 176°	0.0
2	C1-O2-C3-C4 -79°; C9-C10-O11-C12 -122°; C10-O11-C12-F13 61°	5.6
3	C1-O2-C3-C4 -84°; C9-C10-O11-C12 -94°; C10-O11-C12-F13 57°	7.6

## CO[C@@H]1[C@H](C)CCCC[C@@H]1OC(F)(F)F

conformer	shape	energy above the lowest (kJ/mol)
1	C1-O2-C3-C4 -156°; C9-C10-O11-C12 132°; C10-O11-C12-F13 178°	0.0
2	C1-O2-C3-C4 -157°; C9-C10-O11-C12 68°; C10-O11-C12-F13 163°	5.4
3	C1-O2-C3-C4 -131°; C9-C10-O11-C12 108°; C10-O11-C12-F13 62°	5.9
4	C1-O2-C3-C4 -70°; C9-C10-O11-C12 104°; C10-O11-C12-F13 -177°	11.6
5	C1-O2-C3-C4 -154°; C9-C10-O11-C12 105°; C10-O11-C12-F13 62°	12.7

## CO[C@H]1[C@@H](OC(F)(F)F)CCCC[C@@H]1C

conformer	shape	energy above the lowest (kJ/mol)
1	C1-O2-C3-C4 73°; C3-C4-O5-C6 -134°; C4-O5-C6-F7 -177°	0.0
2	C1-O2-C3-C4 83°; C3-C4-O5-C6 -127°; C4-O5-C6-F7 -178°	1.5
3	C1-O2-C3-C4 82°; C3-C4-O5-C6 -129°; C4-O5-C6-F7 62°	1.6
4	C1-O2-C3-C4 82°; C3-C4-O5-C6 -128°; C4-O5-C6-F7 62°	4.5
5	C1-O2-C3-C4 -78°; C3-C4-O5-C6 -147°; C4-O5-C6-F7 -177°	4.9

## CO[C@@H]1[C@@H](C)NCC[C@H]1SC

conformer	shape	energy above the lowest (kJ/mol)
1	C1-O2-C3-C4 -120°; C8-C9-S10-C11 -149°; O2 on C3 equatorial; C5 on C4 equatorial; S10 on C9 equatorial	0.0
2	C1-O2-C3-C4 -119°; C8-C9-S10-C11 -151°; O2 on C3 equatorial; C5 on C4 equatorial; S10 on C9 equatorial	3.3
3	C1-O2-C3-C4 -127°; C8-C9-S10-C11 59°; O2 on C3 equatorial; C5 on C4 equatorial; S10 on C9 equatorial	3.5
4	C1-O2-C3-C4 -126°; C8-C9-S10-C11 -73°; O2 on C3 equatorial; C5 on C4 equatorial; S10 on C9 equatorial	4.6
5	C1-O2-C3-C4 -127°; C8-C9-S10-C11 57°; O2 on C3 equatorial; C5 on C4 equatorial; S10 on C9 equatorial	7.9